Computed geometry (gas phase, Å, at the energy minimum)

CC(=O)Oc1cccc(CP(C)C)c1, C11H15O2P

Rotational constants (GHz): 0.962, 0.392, 0.313

29
C11H15O2P
H 1.6310 -0.2876 0.8862
C 0.2523 0.5788 3.3158
H -3.6820 -0.3942 0.6593
C -1.9747 0.8858 0.8669
H 2.8738 0.9535 0.6258
H 0.6842 2.8707 0.3225
O -0.5380 -1.0320 -2.5151
O 1.2966 -1.8233 -1.4542
H 0.9163 -1.5706 -4.5534
C 0.0968 2.3051 1.0483
H -2.7759 -1.5685 -1.3468
C -0.9846 -0.4042 -1.3537
C -2.7155 -0.1205 0.2605
H 0.1759 -3.0717 -4.0207
H 0.7178 0.8779 -1.1902
H 0.8764 0.0912 4.0645
H -0.5472 3.0219 1.5608
C -2.2200 -0.7823 -0.8579
H -2.3678 1.3919 1.7388
H 2.9322 -0.0509 2.0681
C -0.2402 0.6074 -0.7690
H -0.2304 -0.1842 2.7048
H 1.9137 -2.8101 -3.7440
P 1.3131 1.7064 2.3294
C 0.6334 -1.7236 -2.4481
C 2.2593 0.4565 1.3766
C -0.7258 1.2597 0.3638
C 0.9404 -2.3353 -3.7806
H -0.5110 1.1523 3.8414

CC(=O)Oc1cccc(C[SiH3])c1, C9H12O2Si

Rotational constants (GHz): 1.439, 0.432, 0.370

24
C9H12O2Si
C -2.5020 -0.2957 -0.1887
O 1.0957 2.5973 -1.0677
C -1.7136 -1.3400 -0.6540
H 0.4946 4.6427 1.1745
Si 0.9099 -3.5634 0.3148
H 0.0318 -2.9454 -1.8942
C 1.3393 4.0435 0.8413
O 0.0300 2.1009 0.8650
C -1.9147 0.8670 0.2975
H 1.4766 -2.0216 -1.5132
H -3.5788 -0.3837 -0.2067
H 1.3432 0.0232 -0.1200
H -0.3537 -4.1001 0.8571
C 0.2677 -0.0820 -0.1416
H 1.9903 4.6336 0.2070
H 1.8753 3.7082 1.7265
C 0.8404 2.8583 0.0733
H -2.1803 -2.2384 -1.0357
C -0.5336 0.9539 0.3105
H 1.6218 -2.8347 1.3830
C -0.3205 -1.2435 -0.6396
H 1.7520 -4.6851 -0.1495
H -2.5061 1.6933 0.6627
C 0.5348 -2.3883 -1.1023

CC(=O)Oc1cccc(Cc2ccc(C)cc2)c1, C16H16O2

Rotational constants (GHz): 0.778, 0.208, 0.181

34
C16H16O2
C -1.8283 2.6107 1.2788
H 2.9092 -1.6800 0.4840
H -3.1629 -1.1493 4.9543
O -1.5460 -0.6788 3.0189
C 3.3227 -1.3620 -1.5987
O -3.0342 0.9190 2.4252
H -2.3158 -0.6265 0.3938
C 4.7673 -1.7621 -1.4928
C -3.5409 -0.3505 4.3272
H -2.0733 3.2864 2.0849
H -0.2005 2.4579 -1.6928
C -0.7890 2.1340 -0.8443
C 0.6157 -0.5815 -1.7640
C -2.2528 1.2966 1.3348
H 1.0206 -0.2645 -3.8429
C -1.2254 0.8088 -0.7804
H 0.5597 -0.9852 0.3487
H -0.7552 4.0524 0.1105
H -3.6723 0.5584 4.9103
H -1.0182 0.2669 -2.8383
C -1.9712 0.3952 0.3177
C 1.4309 -0.5745 -2.8899
H 4.8678 -2.7596 -1.0656
H 5.3142 -1.0739 -0.8480
C 2.4997 -1.3702 -0.4694
H -4.5108 -0.6210 3.9151
C -0.8375 -0.1720 -1.8559
H 3.3834 -0.9445 -3.6987
C -2.5755 -0.0953 3.2107
H 5.2477 -1.7614 -2.4693
C 1.1699 -0.9846 -0.5464
C 2.7677 -0.9598 -2.8084
H -1.4730 -1.0568 -1.7805
C -1.0936 3.0278 0.1716

CC(=O)c1cccc(CC(F)(F)F)c1, C10H9F3O

Rotational constants (GHz): 1.405, 0.361, 0.311

23
C10H9F3O
H -2.4714 0.0246 1.4727
F -1.8692 -4.1924 0.8109
C 2.6940 2.4515 -1.0867
C -1.6718 -2.0413 -0.1061
H 3.5654 2.4808 -1.7323
F -1.6809 -2.5561 2.1996
F 0.0268 -3.1988 1.0552
C 0.1292 -0.3811 -0.6489
H -2.7581 -1.9671 -0.0967
H 0.5736 -1.0928 -1.3316
H -1.3703 -2.5067 -1.0426
H 0.6725 2.7581 0.5185
H 3.0015 2.5681 -0.0477
C -1.0272 -0.6916 0.0529
C -0.9574 1.4919 1.0879
H -1.3839 2.2187 1.7639
C 0.7504 0.8591 -0.4924
H 2.0297 3.2808 -1.3294
C -1.5703 0.2578 0.9216
C -1.2924 -2.9987 0.9971
C 1.9903 1.1334 -1.2839
O 2.4157 0.3075 -2.0658
C 0.2036 1.7943 0.3838

CC(=O)c1cccc(CCC(=O)O)c1, C11H12O3

Rotational constants (GHz): 1.025, 0.442, 0.354

26
C11H12O3
C -1.2912 -1.4183 -1.9473
C -1.7155 0.9813 0.9725
H -2.7516 1.2328 0.7441
H -2.8877 -0.8775 -0.6189
H 2.6010 1.9605 -1.3803
H -2.1454 -0.8232 2.1124
H 4.0454 0.9638 -1.6670
C -1.1087 0.2421 -0.1912
H 0.7975 1.1819 -0.0106
C 0.0295 -1.1989 -2.3080
H -1.1789 1.9139 1.1411
C 0.7912 -0.2568 -1.6150
C -1.8544 -0.7029 -0.8939
C 0.2168 0.4582 -0.5645
C -0.3006 -0.0296 2.7976
H 0.4911 -1.7417 -3.1200
O 0.6466 0.6738 2.5580
O 2.6981 -0.6921 -2.9320
H 0.6787 -1.1081 3.9643
H 3.0559 0.7379 -0.2033
C 3.0363 0.9673 -1.2685
H -1.8862 -2.1431 -2.4846
C -1.6924 0.1568 2.2570
C 2.2162 -0.0506 -2.0195
O -0.2284 -1.0830 3.6341
H -2.2635 0.6555 3.0437

CC(=O)c1cccc(Cc2ccco2)c1, C13H12O2

Rotational constants (GHz): 1.321, 0.297, 0.274

27
C13H12O2
H -1.0460 -4.3245 -2.8508
C -1.8510 3.3215 1.6657
H -0.5121 -1.6129 0.9330
H 2.2076 1.5403 -0.0742
C 1.0930 -1.0262 -1.9845
H 1.2032 -1.4305 -2.9803
H -1.6135 4.0027 3.7785
H 0.6305 -3.7498 -2.9838
C 1.7935 0.1219 -1.6283
H 1.6434 0.9972 2.3265
H -0.6873 -2.7173 -3.5238
C -0.3988 -3.4568 -2.7773
O -0.4428 2.4182 3.1428
C -1.3892 3.3762 2.9359
H 0.3602 -0.1478 2.6713
C 0.2614 -1.6497 -1.0560
H -1.2390 1.9022 0.0176
C 0.6825 0.6221 1.9676
C 0.8390 0.0284 0.5940
C -0.3045 1.7387 1.9693
C -0.5139 -2.8848 -1.3869
H 2.4386 0.6060 -2.3476
C -1.1404 2.2492 1.0308
O -1.2196 -3.4137 -0.5516
C 0.1402 -1.1138 0.2286
H -2.6007 3.9587 1.2323
C 1.6656 0.6444 -0.3487